**Interaction energies, computed (isolated molecules, molecules kept rigid in the shapes that they have in contact, zero with the same shapes far apart, machine-learned potential, ±0.004 eV)**

C=CC[C@@H](C)F and F (hydrogen fluoride), F···H:

| distance (Å) | energy (eV) |
| --- | --- |
| 1.33 | -0.059 |
| 1.53 | -0.293 |
| 1.73 | -0.339 |
| 1.93 | -0.316 |
| 2.13 | -0.273 |
| 2.43 | -0.207 |
| 2.73 | -0.153 |
| 3.23 | -0.092 |
| 3.73 | -0.056 |
| 4.73 | -0.022 |
| 5.73 | -0.010 |
| 7.73 | -0.004 |

COC (dimethyl ether) and NN (hydrazine), O···H:

| distance (Å) | energy (eV) |
| --- | --- |
| 1.74 | -0.054 |
| 1.94 | -0.181 |
| 2.14 | -0.209 |
| 2.34 | -0.194 |
| 2.54 | -0.166 |
| 2.84 | -0.122 |
| 3.14 | -0.087 |
| 3.64 | -0.049 |
| 4.14 | -0.028 |
| 5.14 | -0.011 |
| 6.14 | -0.005 |
| 8.14 | -0.002 |

CC(=O)[C@@H](C)Br and CO (methanol), O···H:

| distance (Å) | energy (eV) |
| --- | --- |
| 1.53 | -0.104 |
| 1.73 | -0.269 |
| 1.93 | -0.305 |
| 2.13 | -0.286 |
| 2.33 | -0.249 |
| 2.63 | -0.189 |
| 2.93 | -0.139 |
| 3.43 | -0.084 |
| 3.93 | -0.052 |
| 4.93 | -0.024 |
| 5.93 | -0.013 |
| 7.93 | -0.005 |

C1CCOC1 (tetrahydrofuran) and c1ccccc1 (benzene), C···C:

| distance (Å) | energy (eV) |
| --- | --- |
| 3.20 | -0.070 |
| 3.40 | -0.150 |
| 3.60 | -0.168 |
| 3.80 | -0.158 |
| 4.00 | -0.138 |
| 4.30 | -0.105 |
| 4.60 | -0.077 |
| 5.10 | -0.046 |
| 5.60 | -0.028 |
| 6.60 | -0.011 |
| 7.60 | -0.006 |
| 9.60 | -0.002 |